**Computed tautomers (isolated molecules, 298.15 K, machine-learned potential, ±0.5 kcal/mol)**

tautomer A: tautomer B; ΔH (A to B) (kcal/mol); ΔG (A to B) (kcal/mol); B at equilibrium (%)
OC(=NCc1ccccc1)OCF: O=C(NCc1ccccc1)OCF; -20.3; -20.1; >99
OC(=NCc1ccccc1)OCS: O=C(NCc1ccccc1)OCS; -19.1; -19.2; >99
OC(=NCc1ccccc1)OCc1ccccc1: O=C(NCc1ccccc1)OCc1ccccc1; -19.8; -19.7; >99
O=C(O)COC(O)=NC=C(O)O: O=C(O)CNC(=O)OCC(=O)O; -38.5; -38.6; >99
O=C(O)CN=C(O)OCC(=O)O: O=C(O)CNC(=O)OCC(=O)O; -19.7; -19.9; >99
O=C(O)CN=C(O)OC=C(O)O: O=C(O)CNC(=O)OCC(=O)O; -42.3; -43.7; >99
OC(O)=CN=C(O)OC=C(O)O: O=C(O)CNC(=O)OCC(=O)O; -62.7; -63.0; >99